# Bond strengths, computed (gas phase, 298.15 K, ±2 kJ/mol)

## CCC(=O)c1cccc(S)c1

| bond | radicals formed | bond dissociation enthalpy (kJ/mol) |
| --- | --- | --- |
| S-H | CCC(=O)c1cccc([S])c1 + hydrogen atom ([H]) | 338 |
| C-C | ethyl radical ([CH2]C) + O=[C]c1cccc(S)c1 | 353 |
| C-C | methyl radical ([CH3]) + [CH2]C(=O)c1cccc(S)c1 | 355 |
| C-S | CCC(=O)c1c[c]ccc1 + sulfanyl radical ([SH]) | 367 |
| C-H | C[CH]C(=O)c1cccc(S)c1 + hydrogen atom ([H]) | 383 |
| C-C | CC[C]=O + Sc1c[c]ccc1 | 409 |
| C-H | [CH2]CC(=O)c1cccc(S)c1 + hydrogen atom ([H]) | 426 |
| C-H | CCC(=O)c1[c]c(S)ccc1 + hydrogen atom ([H]) | 469 |
| C-H | CCC(=O)c1[c]ccc(S)c1 + hydrogen atom ([H]) | 470 |
| C-H | CCC(=O)c1c[c]cc(S)c1 + hydrogen atom ([H]) | 472 |
| C-H | CCC(=O)c1cc[c]c(S)c1 + hydrogen atom ([H]) | 474 |

## CCC(=O)c1cccc(SC)c1

| bond | radicals formed | bond dissociation enthalpy (kJ/mol) |
| --- | --- | --- |
| C-S | CCC(=O)c1cccc([S])c1 + methyl radical ([CH3]) | 285 |
| C-C | ethyl radical ([CH2]C) + CSc1cccc([C]=O)c1 | 353 |
| C-C | methyl radical ([CH3]) + [CH2]C(=O)c1cccc(SC)c1 | 354 |
| C-S | CCC(=O)c1c[c]ccc1 + C[S] | 363 |
| C-H | C[CH]C(=O)c1cccc(SC)c1 + hydrogen atom ([H]) | 383 |
| C-H | [CH2]Sc1cccc(C(=O)CC)c1 + hydrogen atom ([H]) | 396 |
| C-C | CC[C]=O + CSc1c[c]ccc1 | 411 |
| C-H | [CH2]CC(=O)c1cccc(SC)c1 + hydrogen atom ([H]) | 425 |
| C-H | CCC(=O)c1[c]c(SC)ccc1 + hydrogen atom ([H]) | 467 |
| C-H | CCC(=O)c1[c]ccc(SC)c1 + hydrogen atom ([H]) | 470 |
| C-H | CCC(=O)c1c[c]cc(SC)c1 + hydrogen atom ([H]) | 472 |
| C-H | CCC(=O)c1cc[c]c(SC)c1 + hydrogen atom ([H]) | 472 |